# Conformers (calculated, isolated molecules, atoms numbered as in the SMILES, hydrogens last, from a machine-learned potential, ±0.1 kcal/mol)

## CO[C@H]1CCN[C@H]([C@@H](C)n2ncnn2)C1

conformer	shape	ΔE (kcal/mol)
1	C1-O2-C3-C4 173°; N6-C7-C8-C9 65°; C7-C8-N10-N11 -63°; O2 on C3 axial; C8 on C7 equatorial	0.00
2	C1-O2-C3-C4 75°; N6-C7-C8-C9 65°; C7-C8-N10-N11 -67°; O2 on C3 axial; C8 on C7 equatorial	0.65
3	C1-O2-C3-C4 167°; N6-C7-C8-C9 158°; C7-C8-N10-N11 -102°; O2 on C3 axial; C8 on C7 equatorial	0.79
4	C1-O2-C3-C4 75°; N6-C7-C8-C9 66°; C7-C8-N10-N11 107°; O2 on C3 axial; C8 on C7 equatorial	1.41
5	C1-O2-C3-C4 75°; N6-C7-C8-C9 58°; C7-C8-N10-N11 -62°; O2 on C3 equatorial; C8 on C7 axial	2.00

## CO[C@H]1CCN[C@@H]([C@H](C)n2ncnn2)C1

conformer	shape	ΔE (kcal/mol)
1	C1-O2-C3-C4 169°; N6-C7-C8-C9 -63°; C7-C8-N10-N11 65°; O2 on C3 equatorial; C8 on C7 equatorial	0.00
2	C1-O2-C3-C4 164°; N6-C7-C8-C9 47°; C7-C8-N10-N11 -118°; O2 on C3 equatorial; C8 on C7 equatorial; hydrogen bond N6-H···N14 2.29 Å	0.03
3	C1-O2-C3-C4 168°; N6-C7-C8-C9 -61°; C7-C8-N10-N11 -114°; O2 on C3 equatorial; C8 on C7 equatorial	0.42
4	C1-O2-C3-C4 169°; N6-C7-C8-C9 -158°; C7-C8-N10-N11 -67°; O2 on C3 equatorial; C8 on C7 equatorial	0.51
5	C1-O2-C3-C4 72°; N6-C7-C8-C9 -61°; C7-C8-N10-N11 -114°; O2 on C3 equatorial; C8 on C7 equatorial	0.64